Conformers (computed, isolated molecules, atoms numbered as in the SMILES, hydrogens last, machine-learned potential, ±0.004 eV)

**NC[C@@H](CCl)CCC(F)(F)F**

conformer: shape | ΔE (eV)
1: H12-N1-C2-C3 78°; N1-C2-C3-C4 61°; C2-C3-C4-Cl5 70°; C2-C3-C6-C7 -179°; C3-C6-C7-C8 -173° | 0.000
2: H12-N1-C2-C3 78°; N1-C2-C3-C4 61°; C2-C3-C4-Cl5 67°; C2-C3-C6-C7 70°; C3-C6-C7-C8 175° | 0.047
3: H12-N1-C2-C3 67°; N1-C2-C3-C4 -61°; C2-C3-C4-Cl5 -59°; C2-C3-C6-C7 58°; C3-C6-C7-C8 174° | 0.080
4: H12-N1-C2-C3 -63°; N1-C2-C3-C4 168°; C2-C3-C4-Cl5 64°; C2-C3-C6-C7 70°; C3-C6-C7-C8 66° | 0.083
5: H12-N1-C2-C3 -169°; N1-C2-C3-C4 -70°; C2-C3-C4-Cl5 -170°; C2-C3-C6-C7 52°; C3-C6-C7-C8 65° | 0.084

**Cc1ccc(CNC(=O)C[SiH3])cc1**

1: C4-C5-C6-N7 100°; C5-C6-N7-C8 88°; C6-N7-C8-O9 10°; N7-C8-C10-Si11 96° | 0.000
2: C4-C5-C6-N7 104°; C5-C6-N7-C8 91°; C6-N7-C8-O9 10°; N7-C8-C10-Si11 106° | 0.003
3: C4-C5-C6-N7 -73°; C5-C6-N7-C8 91°; C6-N7-C8-O9 8°; N7-C8-C10-Si11 117° | 0.004
4: C4-C5-C6-N7 112°; C5-C6-N7-C8 96°; C6-N7-C8-O9 9°; N7-C8-C10-Si11 114° | 0.005
5: C4-C5-C6-N7 -57°; C5-C6-N7-C8 103°; C6-N7-C8-O9 5°; N7-C8-C10-Si11 123° | 0.008